**Bond strengths of CC(=O)NC(=O)CCC(=O)OC(C)=O (calculated, isolated molecules, 298.15 K, ±0.6 kcal/mol)**

| bond | radicals formed | bond dissociation enthalpy (kcal/mol) |
| --- | --- | --- |
| N-H | CC(=O)[N]C(=O)CCC(=O)OC(C)=O + [H] | 114.2 |
| C-N | CC([NH])=O + CC(=O)OC(=O)CC[C]=O | 101.7 |
| C-N | C[C]=O + CC(=O)OC(=O)CCC([NH])=O | 100.4 |
| C-H | [CH2]C(=O)NC(=O)CCC(=O)OC(C)=O + [H] | 99.9 |
| C-H | [CH2]C(=O)OC(=O)CCC(=O)NC(C)=O + [H] | 99.4 |
| C-H | CC(=O)NC(=O)C[CH]C(=O)OC(C)=O + [H] | 97.1 |
| C-H | CC(=O)NC(=O)[CH]CC(=O)OC(C)=O + [H] | 96.5 |
| C-C | CC(=O)NC(=O)CCC(=O)O[C]=O + [CH3] | 93.5 |
| C-C | [CH2]CC(=O)NC(C)=O + CC(=O)O[C]=O | 91.7 |
| C-O | CC(=O)NC(=O)CCC([O])=O + C[C]=O | 91.1 |
| C-O | CC(=O)NC(=O)CC[C]=O + CC([O])=O | 91.0 |
| C-C | CC(=O)N[C]=O + [CH2]CC(=O)OC(C)=O | 89.4 |
| C-C | [CH3] + CC(=O)OC(=O)CCC(=O)N[C]=O | 89.2 |
| C-C | [CH2]C(=O)NC(C)=O + [CH2]C(=O)OC(C)=O | 83.6 |